Proton affinities of CSc1cc(Cc2ccccc2)cc(N(C)C)c1 (computed, isolated molecules, 298.15 K, from a machine-learned potential, ±0.03 eV):

ion formed,atom,proton affinity (eV)
CSc1cc(Cc2ccccc2)cc([NH+](C)C)c1,N,9.962
C[SH+]c1cc(Cc2ccccc2)cc(N(C)C)c1,S,9.136